Relaxed molecules, calculated positions (Å). Atoms in the order of the SMILES, hydrogens last

C=C(C)CC(=O)C(C)=O

19
C=C(C)CC(=O)C(C)=O
C 0.221 2.068 -0.826
C -0.295 0.889 -1.180
C 0.111 0.155 -2.422
C -1.312 0.189 -0.304
C -0.582 -0.866 0.486
O -0.444 -2.013 0.122
C 0.064 -0.417 1.811
C 1.032 -1.377 2.431
O -0.246 0.647 2.298
H 0.961 2.558 -1.443
H -0.089 2.562 0.083
H 0.910 0.677 -2.944
H 0.446 -0.856 -2.185
H -0.739 0.054 -3.099
H -2.066 -0.307 -0.911
H -1.773 0.899 0.378
H 1.850 -1.571 1.737
H 0.542 -2.333 2.606
H 1.411 -0.962 3.359

CC#C/C=C\c1cccc([C@H]2CO2)c1

26
CC#C/C=C\c1cccc([C@H]2CO2)c1
C 0.855 3.111 -2.030
C 0.000 1.955 -2.276
C -0.696 0.973 -2.399
C -1.524 -0.173 -2.547
C -1.747 -1.133 -1.626
C -1.213 -1.267 -0.269
C -1.723 -2.292 0.539
C -1.274 -2.466 1.840
C -0.298 -1.623 2.360
C 0.235 -0.611 1.564
C 1.307 0.266 2.098
C 2.527 0.535 1.330
O 1.503 1.523 1.444
C -0.225 -0.434 0.264
H 1.125 3.154 -0.976
H 1.768 3.047 -2.620
H 0.344 4.035 -2.296
H -2.032 -0.268 -3.498
H -2.430 -1.921 -1.919
H -2.486 -2.950 0.141
H -1.688 -3.255 2.453
H 0.049 -1.751 3.377
H 1.373 0.319 3.178
H 3.448 0.769 1.846
H 2.620 0.089 0.346
H 0.184 0.370 -0.325